# Reaction enthalpies from bond strengths (calculated, gas phase, 298.15 K, bond dissociation enthalpies in kcal/mol, ±0.6 kcal/mol)

CCc1cccc(C(C)C)c1N + O -> CCO + CC(C)c1ccccc1N; broken C-C in CCc1cccc(C(C)C)c1N 101.8, O-H in O 118.6; formed C-O in CCO 93.9, C-H in CC(C)c1ccccc1N 112.8; ΔH 220.4 - 206.7 = 13.7 kcal/mol

CCc1cc(C(C)C)[nH]n1 + CCl -> CC(C)c1cc(C(C)C)[nH]n1 + Cl; broken C-H in CCc1cc(C(C)C)[nH]n1 89.3, C-Cl in CCl 83.6; formed C-C in CC(C)c1cc(C(C)C)[nH]n1 78.9, H-Cl in Cl 103.0; ΔH 172.9 - 181.9 = -9.0 kcal/mol